Heats of reaction (computed, isolated molecules, 298.15 K, ±3 kJ/mol)

| reaction | type | reaction enthalpy (kJ/mol) | Gibbs energy of reaction (kJ/mol) |
| --- | --- | --- | --- |
| COC(=O)C(O)C(=O)OCS + ClCl -> COC(=O)C(O)C(=O)OC(S)Cl + Cl | chlorination of a saturated carbon | -101 | -99 |
| COC(=O)C(O)C(=O)OCS + C -> COC(C)=O + O=C(CO)OCS | exchange of groups with methane | 1 | -13 |
| COC(=O)C(O)C(=O)OCS + O -> CO + O=C(O)C(O)C(=O)OCS | hydrolysis of the C(=O)-O bond | 22 | 18 |
| COC(=O)C(O)C(=O)OCS + C -> COC(=O)C(C)O + O=COCS | exchange of groups with methane | 16 | 6 |
| ClC=C(Cl)C1CC1 + BrBr -> ClC(Br)C(Cl)(Br)C1CC1 | addition of bromine to the C=C bond | -83 | -32 |
| ClC=C(Cl)C1CC1 + ClCl -> ClC=C(Cl)C1(Cl)CC1 + Cl | chlorination of a saturated carbon | -114 | -111 |
| ClC=C(Cl)C1CC1 + Cl -> ClCC(Cl)(Cl)C1CC1 | addition of hydrogen chloride to the C=C bond | -55 | -8 |
| ClC=C(Cl)C1CC1 + [H][H] -> CC(C)C(Cl)=CCl | opening of the three-membered ring with hydrogen | -159 | -126 |
| NC(=O)COC(=O)NCO + ClCl -> NC(=O)COC(=O)NC(O)Cl + Cl | chlorination of a saturated carbon | -129 | -127 |
| NC(=O)COC(=O)NCO + O -> NC(=O)CO + O=C(O)NCO | hydrolysis of the C(=O)-O bond | 5 | -6 |
| NC(=O)COC(=O)NCO -> NC(=O)COC(=O)NC=O + [H][H] | loss of hydrogen from the alcohol | 45 | 3 |
| NC(=O)COC(=O)NCO + C -> CC(N)=O + COC(=O)NCO | exchange of groups with methane | 14 | -5 |
| N#CC(O)CB(O)O -> N#CC(=O)CB(O)O + [H][H] | loss of hydrogen from the alcohol | 72 | 33 |
| N#CC(O)CB(O)O + ClCl -> N#CC(O)(Cl)CB(O)O + Cl | chlorination of a saturated carbon | -123 | -121 |
| N#CC(O)CB(O)O + ClCl -> N#CC(O)C(Cl)B(O)O + Cl | chlorination of a saturated carbon | -117 | -114 |
| N#CC(O)CB(O)O + C -> CB(O)O + CC(O)C#N | exchange of groups with methane | 11 | -2 |
| OCC(CO)C(F)(F)F -> O=CC(CO)C(F)(F)F + [H][H] | loss of hydrogen from the alcohol | 81 | 43 |
| OCC(CO)C(F)(F)F + C -> CC(CO)CO + FC(F)F | exchange of groups with methane | 31 | 22 |
| OCC(CO)C(F)(F)F + ClCl -> OCC(C(O)Cl)C(F)(F)F + Cl | chlorination of a saturated carbon | -134 | -130 |
| OCC(CO)C(F)(F)F + ClCl -> OCC(Cl)(CO)C(F)(F)F + Cl | chlorination of a saturated carbon | -110 | -106 |
| COC(=O)C1CC(O)CO1 -> COC(=O)C1CC=CO1 + O | loss of water | 43 | -7 |
| COC(=O)C1CC(O)CO1 + C -> CC1CC(O)CO1 + COC=O | exchange of groups with methane | 32 | 21 |
| COC(=O)C1CC(O)CO1 + ClCl -> COC(=O)C1CC(O)(Cl)CO1 + Cl | chlorination of a saturated carbon | -129 | -125 |
| COC(=O)C1CC(O)CO1 -> COC(=O)C1CC(=O)CO1 + [H][H] | loss of hydrogen from the alcohol | 73 | 33 |